Conformers, calculated (isolated molecules, atoms numbered as in the SMILES, hydrogens last, machine-learned potential, ±0.4 kJ/mol):

CC(=O)[C@@]12CC[C@@H](P(C)C)[C@H]([N+](=O)[O-])[C@H]1CCCCN2

conformer: shape | ΔE (kJ/mol)
1: C1-C2-C4-C5 82°; C6-C7-P8-C9 -167°; C7-C11-N12-O13 118°; C2 on C4 axial; N20 on C4 equatorial; P8 on C7 equatorial; N12 on C11 equatorial; C16 on C15 equatorial | 0.0
2: C1-C2-C4-C5 81°; C6-C7-P8-C9 -60°; C7-C11-N12-O13 115°; C2 on C4 axial; N20 on C4 equatorial; P8 on C7 equatorial; N12 on C11 equatorial; C16 on C15 equatorial | 1.1
3: C1-C2-C4-C5 66°; C6-C7-P8-C9 -159°; C7-C11-N12-O13 116°; C2 on C4 axial; N20 on C4 equatorial; P8 on C7 equatorial; N12 on C11 equatorial; C16 on C15 equatorial | 1.9
4: C1-C2-C4-C5 81°; C6-C7-P8-C9 -165°; C7-C11-N12-O13 118°; C2 on C4 axial; N20 on C4 equatorial; P8 on C7 equatorial; N12 on C11 equatorial; C16 on C15 equatorial | 3.1
5: C1-C2-C4-C5 57°; C6-C7-P8-C9 -60°; C7-C11-N12-O13 118°; C2 on C4 axial; N20 on C4 equatorial; P8 on C7 equatorial; N12 on C11 equatorial; C16 on C15 equatorial | 4.7

CC(=O)[C@@]12CC[C@@H](SCS)[C@]1(O)C[C@@H](NN)C2

1: C1-C2-C4-C5 169°; C6-C7-S8-C9 -177°; C7-S8-C9-S10 67°; S8-C9-S10-H28 -169°; C7-C11-O12-H29 0° | 0.0
2: C1-C2-C4-C5 -38°; C6-C7-S8-C9 -162°; C7-S8-C9-S10 54°; S8-C9-S10-H28 -95°; C7-C11-O12-H29 -34° | 6.2
3: C1-C2-C4-C5 170°; C6-C7-S8-C9 35°; C7-S8-C9-S10 173°; S8-C9-S10-H28 -66°; C7-C11-O12-H29 -55° | 8.0
4: C1-C2-C4-C5 5°; C6-C7-S8-C9 -178°; C7-S8-C9-S10 62°; S8-C9-S10-H28 56°; C7-C11-O12-H29 167°; hydrogen bond O12-H···O3 2.03 Å | 8.4
5: C1-C2-C4-C5 97°; C6-C7-S8-C9 -90°; C7-S8-C9-S10 67°; S8-C9-S10-H28 53°; C7-C11-O12-H29 80°; hydrogen bond O12-H···O3 1.85 Å | 8.4

CC(=O)[C@]12CC[C@@]1(S[C@@H]1CCOC1)CC2

1: C1-C2-C4-C5 30°; C6-C7-S8-C9 171°; C7-S8-C9-C10 -174° | 0.0
2: C1-C2-C4-C5 -174°; C6-C7-S8-C9 -46°; C7-S8-C9-C10 -134° | 0.6
3: C1-C2-C4-C5 40°; C6-C7-S8-C9 178°; C7-S8-C9-C10 -172° | 1.6
4: C1-C2-C4-C5 180°; C6-C7-S8-C9 -30°; C7-S8-C9-C10 -62° | 2.0
5: C1-C2-C4-C5 25°; C6-C7-S8-C9 -174°; C7-S8-C9-C10 -107° | 2.4

CC(=O)[C@@]12CC[C@@H]1[C@H](CC1CCCCC1)C[C@@H]2C(F)F

1: C1-C2-C4-C5 -43°; C7-C8-C9-C10 -178°; C8-C9-C10-C11 178°; C16-C17-C18-F19 -53°; C9 on C10 axial | 0.0
2: C1-C2-C4-C5 -144°; C7-C8-C9-C10 54°; C8-C9-C10-C11 180°; C16-C17-C18-F19 74°; C9 on C10 axial | 0.2
3: C1-C2-C4-C5 18°; C7-C8-C9-C10 -175°; C8-C9-C10-C11 179°; C16-C17-C18-F19 66°; C9 on C10 axial | 0.8
4: C1-C2-C4-C5 -180°; C7-C8-C9-C10 174°; C8-C9-C10-C11 90°; C16-C17-C18-F19 61°; C9 on C10 axial | 2.8
5: C1-C2-C4-C5 18°; C7-C8-C9-C10 91°; C8-C9-C10-C11 -56°; C16-C17-C18-F19 69°; C9 on C10 axial | 10.8

CC(=O)[C@@]12CC[C@@H]1[C@H](CC1CCCCC1)C[C@H]2C(F)F

1: C1-C2-C4-C5 49°; C7-C8-C9-C10 53°; C8-C9-C10-C11 -176°; C16-C17-C18-F19 -172°; C9 on C10 equatorial | 0.0
2: C1-C2-C4-C5 49°; C7-C8-C9-C10 83°; C8-C9-C10-C11 -62°; C16-C17-C18-F19 -172°; C9 on C10 equatorial | 7.4
3: C1-C2-C4-C5 59°; C7-C8-C9-C10 -178°; C8-C9-C10-C11 -60°; C16-C17-C18-F19 65°; C9 on C10 equatorial | 11.3
4: C1-C2-C4-C5 49°; C7-C8-C9-C10 145°; C8-C9-C10-C11 -178°; C16-C17-C18-F19 -55°; C9 on C10 axial | 13.4
5: C1-C2-C4-C5 4°; C7-C8-C9-C10 69°; C8-C9-C10-C11 -80°; C16-C17-C18-F19 -67°; C9 on C10 axial | 20.6

CC(=O)[C@@]12CC[C@@H]1[C@@H](S)CC[C@@H]2P(C)C

1: C1-C2-C4-C5 -171°; C7-C8-S9-H25 64°; C11-C12-P13-C14 166° | 0.0
2: C1-C2-C4-C5 -171°; C7-C8-S9-H25 -171°; C11-C12-P13-C14 66° | 0.6
3: C1-C2-C4-C5 -177°; C7-C8-S9-H25 65°; C11-C12-P13-C14 -44° | 4.3
4: C1-C2-C4-C5 -177°; C7-C8-S9-H25 -54°; C11-C12-P13-C14 57° | 4.9
5: C1-C2-C4-C5 19°; C7-C8-S9-H25 63°; C11-C12-P13-C14 147° | 6.9